Bonds broken and formed (calculated, isolated molecules, 298.15 K, bond dissociation enthalpies in kJ/mol, machine-learned potential, ±3 kJ/mol)

CS(=O)(=O)c1cccc(S(=O)(=O)NCF)c1 + chloromethane (CCl) -> methane (C) + CS(=O)(=O)c1cccc(S(=O)(=O)NC(F)Cl)c1; broken H-C in CS(=O)(=O)c1cccc(S(=O)(=O)NCF)c1 420.0, C-Cl in chloromethane (CCl) 349.7; formed H-C in methane (C) 438.0, C-Cl in CS(=O)(=O)c1cccc(S(=O)(=O)NC(F)Cl)c1 345.8; ΔH 769.7 - 783.8 = -14.1 kJ/mol